Isomers, calculated (isolated molecules, 298.15 K)

**C14H23ClFN3O3S (±0.3 kcal/mol)**

isomer                                                       relative enthalpy (kcal/mol)
NS(=O)(=O)[C@@]1(Cl)CC[C@@H](CO)[C@H](F)N1C#C[C@@H]1CCCCCN1  5.5
NS(=O)(=O)[C@@]1(Cl)CC[C@@H](CO)[C@H](F)N1C#C[C@H]1CCCCCN1   0.0
NS(=O)(=O)[C@@]1(Cl)CC[C@@H](CO)[C@@H](F)N1C#C[C@H]1CCCCCN1  3.8
NS(=O)(=O)[C@@]1(Cl)CC[C@H](CO)[C@@H](F)N1C#C[C@@H]1CCCCCN1  3.2

**C10H14F3NO (±0.2 kcal/mol)**

isomer                                 relative enthalpy (kcal/mol)
C#C[C@@H]1CN[C@@](OC(F)(F)F)(C(C)C)C1  0.2
C#C[C@@H]1CN[C@](OC(F)(F)F)(C(C)C)C1   0.0

**C11H18O3 (±0.2 kcal/mol)**

isomer                             relative enthalpy (kcal/mol)
CC(=O)C[C@H]1CC[C@@H](OC(C)=O)CC1  0.3
CC(=O)C[C@H]1CC[C@H](OC(C)=O)CC1   0.0

**C5H6ClN (±0.17 kcal/mol)**

isomer                 relative enthalpy (kcal/mol)
N#C[C@@H]1CC[C@@H]1Cl  1.7
N#C[C@@H]1CC[C@H]1Cl   0.0

**C8H8O2S (±0.5 kcal/mol)**

isomer                     relative enthalpy (kcal/mol)
C=C(C)c1ccc(C(=O)O)s1      11.5
CC(=O)c1ccc([C@@H]2CO2)s1  45.0
CC(=O)Cc1ccc(C=O)s1        22.0
C=Cc1ccc(CC(=O)O)s1        16.2
C#CCc1ccc([S@@](C)=O)o1    91.4
CC#Cc1ccc([S@@](C)=O)o1    86.0
O=C(O)c1ccc(C2CC2)s1       22.1
O=C(O)Cc1ccc(S)cc1         0.0

**C9H14N4O2S3 (±0.3 kcal/mol)**

isomer                                    relative enthalpy (kcal/mol)
CS[C@@H]1CC[C@H](NS(=O)(=O)c2cnnnc2)SC1   0.0
CS[C@@H]1CC[C@@H](NS(=O)(=O)c2cnnnc2)SC1  0.6

**C11H10O3S (±0.2 kcal/mol)**

isomer                         relative enthalpy (kcal/mol)
C=C/C=C(/C(=O)CC(=O)O)c1cccs1  0.0
C=C/C=C(\C(=O)CC(=O)O)c1cccs1  2.0

**C9H10O2 (±0.5 kcal/mol)**

isomer                                   relative enthalpy (kcal/mol)
OOC/C=C/c1ccccc1                         53.6
Cc1ccc([C@@H]2O[C@@H]2O)cc1              0.0
C#CC[C@@H]1[C@@H]2[C@H](OC(C)=O)[C@H]12  64.1
C#C/C=C(/C(=O)OC)C1CC1                   46.2